Isomers (computed, gas phase, 298.15 K)

**C13H12BrN5O (±1.3 kJ/mol)**

isomer: ΔH relative to the lowest isomer listed (kJ/mol)
CO[C@@H]1c2ncnc(Br)c2N[C@H]1/N=C/c1cccnc1: 0.0
CO[C@@H]1c2ncnc(Br)c2N[C@@H]1/N=C/c1cccnc1: 5.9
CO[C@@H]1c2ncnc(Br)c2N[C@H]1/N=C\c1cccnc1: 20.0
CO[C@@H]1c2ncnc(Br)c2N[C@@H]1/N=C\c1cccnc1: 27.3

**C9H14O3 (±0.9 kJ/mol)**

CC(=O)[C@@H]1CCCC[C@H]1C(=O)O: 0.0
CC(=O)[C@@H]1CCCC[C@@H]1C(=O)O: 9.1

**C19H21NO4 (±1.4 kJ/mol)**

COc1cccc2nc(CC(=O)[C@@H]3CO[C@H]4OCC[C@H]4C3)ccc12: 0.0
COc1cccc2nc(CC(=O)[C@@H]3CO[C@@H]4OCC[C@@H]4C3)ccc12: 6.5
COc1cccc2nc(CC(=O)[C@@H]3CO[C@@H]4OCC[C@H]4C3)ccc12: 22.2
COc1cccc2nc(CC(=O)[C@@H]3CO[C@H]4OCC[C@@H]4C3)ccc12: 22.9

**C13H20N4O3S3 (±4 kJ/mol)**

NS(=O)(=O)c1cnnc(SCO[C@@H]2CC[C@H]3CCSC[C@@H]3C2)n1: 0.0
C=C[C@@H]1[C@@H](S)[C@@H]1NS(=O)(=O)[C@@]1(CC(=O)[C@]2(NN)S[C@H]2C=C)CN1: 304.7